Calculated isomers (isolated molecules, 298.15 K):

C9H10ClNO4S (±0.7 kcal/mol)

isomer,enthalpy above the lowest of these (kcal/mol)
CC(=O)OCNS(=O)(=O)c1cccc(Cl)c1,6.1
CS(=O)(=O)N[C@@H](C(=O)O)c1ccc(Cl)cc1,0.0

C14H13F3N4O2S (±1 kcal/mol)

isomer,enthalpy above the lowest of these (kcal/mol)
C#CC(F)(F)[C@@H]1C[C@@H](C#N)S[C@@]1(F)C[C@@H](Cn1cccn1)[N+](=O)[O-],118.2
N#C[C@@H]1C[C@@H](C(=O)N[C@H]2SCC[C@H]2OC(F)(F)F)c2ccnnc21,3.7
CC(=O)c1c(NN)cc(C)c(C(=O)Nc2ccsn2)c1C(F)(F)F,0.0

C7H12N2O (±0.2 kcal/mol)

isomer,enthalpy above the lowest of these (kcal/mol)
C=C/C=C\N(C)CC(N)=O,4.3
C=C/C=C/N(C)CC(N)=O,0.0

C10H9Cl (±0.2 kcal/mol)

isomer,enthalpy above the lowest of these (kcal/mol)
C=Cc1cccc(/C=C\Cl)c1,0.8
C=Cc1cccc(/C=C/Cl)c1,0.0

C15H20N2OS (±0.3 kcal/mol)

isomer,enthalpy above the lowest of these (kcal/mol)
C=Cc1cc(CO[C@@H]2CC[C@@H]3NCS[C@@H]3C2)ccn1,1.0
C=Cc1cc(CO[C@@H]2CC[C@H]3NCS[C@@H]3C2)ccn1,0.8
C=Cc1cc(CO[C@@H]2CC[C@@H]3NCS[C@H]3C2)ccn1,0.0
C=Cc1cc(CO[C@@H]2CC[C@H]3NCS[C@H]3C2)ccn1,0.0

C6H10FNOS (±0.2 kcal/mol)

isomer,enthalpy above the lowest of these (kcal/mol)
NC(=O)[C@@H]1CSCC[C@@H]1F,0.6
NC(=O)[C@@H]1CSCC[C@H]1F,0.0